## Conformers (computed, gas phase, atoms numbered as in the SMILES, hydrogens last, from a machine-learned potential, ±0.004 eV)

### CS(=O)(=O)CSc1conn1

conformer: shape | ΔE (eV)
- 1: C1-S2-C5-S6 -63°; S2-C5-S6-C7 -83°; C5-S6-C7-C8 87° | 0.000
- 2: C1-S2-C5-S6 175°; S2-C5-S6-C7 -87°; C5-S6-C7-C8 92° | 0.051
- 3: C1-S2-C5-S6 -64°; S2-C5-S6-C7 89°; C5-S6-C7-C8 -141° | 0.091

17
CS(=O)(=O)CSc1conn1 conformer 1, 0.000 eV
C -1.9199 -0.5432 -1.7433
S -0.1713 -0.6138 -1.5206
O 0.3217 0.7316 -1.4479
O 0.3772 -1.5301 -2.4748
C 0.0206 -1.3772 0.0856
S -0.6569 -0.4217 1.4541
C 0.6536 0.6742 1.7738
C 0.9508 1.8840 1.2319
O 2.0274 2.3742 1.8162
N 2.4269 1.3821 2.8015
N 1.6177 0.4360 2.7392
H -2.3151 -1.5543 -1.7851
H -2.3610 0.0311 -0.9338
H -2.0701 -0.0388 -2.6948
H 1.0904 -1.5408 0.2065
H -0.4864 -2.3404 0.0524
H 0.4944 2.4471 0.4391

17
CS(=O)(=O)CSc1conn1 conformer 2, 0.051 eV
C -0.1360 -2.2377 -1.6413
S -0.7364 -1.3702 -0.2256
O -1.4233 -0.1959 -0.6809
O -1.4012 -2.3048 0.6295
C 0.7740 -0.8562 0.5901
S 0.4054 0.1990 2.0033
C 0.3218 1.7476 1.2179
C -0.7398 2.4065 0.6853
O -0.3438 3.5772 0.2217
N 1.0841 3.6429 0.4880
N 1.4147 2.5826 1.0550
H -1.0211 -2.5988 -2.1601
H 0.4754 -3.0750 -1.3165
H 0.4202 -1.5534 -2.2758
H 1.4131 -0.3370 -0.1211
H 1.2640 -1.7548 0.9608
H -1.7711 2.1281 0.5696

17
CS(=O)(=O)CSc1conn1 conformer 3, 0.091 eV
C 1.0832 1.1225 -0.8419
S -0.5400 1.8082 -0.9411
O -0.5026 3.1341 -0.3994
O -1.0500 1.5755 -2.2575
C -1.5070 0.8441 0.2163
S -1.6956 -0.8995 -0.1762
C -0.2885 -1.5396 0.6270
C 0.5595 -2.5206 0.2319
O 1.4449 -2.7414 1.2027
N 1.1331 -1.8189 2.2395
N 0.1290 -1.1539 1.8874
H 1.7028 1.7676 -1.4611
H 1.4238 1.1482 0.1900
H 1.0720 0.1120 -1.2388
H -1.1026 0.9775 1.2174
H -2.4965 1.2975 0.1648
H 0.6345 -3.1132 -0.6610

### C#CC1C=CC=CC=C1

- 1: differs in other angles | 0.000
- 2: differs in other angles | 0.105

17
C#CC1C=CC=CC=C1 conformer 1, 0.000 eV
C -1.1601 -2.6404 -2.0726
C -0.8428 -1.7701 -1.3019
C -0.4411 -0.7083 -0.3822
C -0.5284 0.6610 -1.0066
C -0.4635 1.7643 -0.2406
C -0.1622 1.7686 1.1735
C 0.6772 0.9056 1.8037
C 1.4125 -0.1648 1.1683
C 0.9703 -0.8801 0.1189
H -1.4458 -3.4090 -2.7464
H -1.1065 -0.7192 0.4884
H -0.6621 0.7320 -2.0773
H -0.6290 2.7276 -0.7068
H -0.5370 2.6055 1.7495
H 0.9150 1.1128 2.8397
H 2.3960 -0.3832 1.5652
H 1.6075 -1.6024 -0.3727

17
C#CC1C=CC=CC=C1 conformer 2, 0.105 eV
C -0.6886 -1.4275 2.3014
C -0.1508 -0.5121 1.7314
C 0.5185 0.6148 1.0682
C -0.4503 1.5024 0.3227
C -1.1976 1.0749 -0.7103
C -1.1005 -0.2127 -1.3558
C 0.0278 -0.9544 -1.4769
C 1.3339 -0.5895 -0.9818
C 1.5894 0.1613 0.1039
H -1.1660 -2.2370 2.7943
H 0.9920 1.2087 1.8494
H -0.5555 2.5225 0.6677
H -1.9374 1.7569 -1.1115
H -1.9814 -0.5560 -1.8838
H -0.0239 -1.8429 -2.0935
H 2.1802 -0.9505 -1.5539
H 2.6101 0.4411 0.3287

### CCOCCl

- 1: C1-C2-O3-C4 -176°; C2-O3-C4-Cl5 -71° | 0.000
- 2: C1-C2-O3-C4 -76°; C2-O3-C4-Cl5 -73° | 0.053
- 3: C1-C2-O3-C4 -180°; C2-O3-C4-Cl5 -180° | 0.180
- 4: C1-C2-O3-C4 -69°; C2-O3-C4-Cl5 -155° | 0.230

12
CCOCCl conformer 1, 0.000 eV
C 1.2106 -1.1756 -0.6687
C 0.3435 0.0385 -0.4576
O -0.4868 -0.2108 0.6745
C -1.3929 0.7829 0.9240
Cl -0.6225 2.2981 1.5568
H 1.8238 -1.3572 0.2111
H 0.5992 -2.0563 -0.8527
H 1.8671 -1.0212 -1.5232
H 0.9461 0.9288 -0.2697
H -0.2918 0.2317 -1.3282
H -2.0642 0.4451 1.7033
H -1.9321 1.0960 0.0304

12
CCOCCl conformer 2, 0.053 eV
C 0.4845 -0.8752 1.1257
C -0.6642 -0.6190 0.1728
O -0.2175 -0.2152 -1.1239
C 0.2215 1.0792 -1.1975
Cl -1.1331 2.2834 -1.1101
H 1.1645 -1.6152 0.7087
H 1.0471 0.0314 1.3412
H 0.0976 -1.2531 2.0714
H -1.2264 -1.5327 -0.0010
H -1.3509 0.1331 0.5654
H 0.8916 1.3590 -0.3879
H 0.6854 1.2242 -2.1648

12
CCOCCl conformer 3, 0.180 eV
C 0.7840 1.6377 -0.1625
C -0.0608 0.4194 -0.4348
O 0.1424 -0.5045 0.6259
C -0.6142 -1.6537 0.4286
Cl -0.3255 -2.7567 1.7776
H 0.5068 2.0857 0.7891
H 1.8372 1.3694 -0.1247
H 0.6385 2.3742 -0.9509
H -1.1224 0.6841 -0.4912
H 0.2194 -0.0469 -1.3859
H -0.3223 -2.1757 -0.4844
H -1.6830 -1.4333 0.4130

12
CCOCCl conformer 4, 0.230 eV
C 1.0017 -0.8340 -0.7090
C -0.0635 0.2170 -0.9495
O -0.2028 1.1282 0.1347
C -0.7334 0.5342 1.2721
Cl -1.5200 1.7862 2.2512
H 1.9541 -0.3604 -0.4788
H 0.7355 -1.4970 0.1133
H 1.1256 -1.4457 -1.6020
H 0.1989 0.8383 -1.8019
H -1.0318 -0.2519 -1.1535
H 0.0327 0.0883 1.9043
H -1.4970 -0.2033 1.0191

### CC(C)[C@@H]1CN(Cc2ccccc2)CCO1

- 1: C1-C2-C4-C5 179°; C5-N6-C7-C8 66°; N6-C7-C8-C9 56°; C2 on C4 equatorial; C7 on N6 equatorial | 0.000
- 2: C1-C2-C4-C5 -179°; C5-N6-C7-C8 172°; N6-C7-C8-C9 126°; C2 on C4 equatorial; C7 on N6 equatorial | 0.005
- 3: C1-C2-C4-C5 -67°; C5-N6-C7-C8 66°; N6-C7-C8-C9 59°; C2 on C4 equatorial; C7 on N6 equatorial | 0.028
- 4: C1-C2-C4-C5 -67°; C5-N6-C7-C8 171°; N6-C7-C8-C9 -50°; C2 on C4 equatorial; C7 on N6 equatorial | 0.032
- 5: C1-C2-C4-C5 180°; C5-N6-C7-C8 -63°; N6-C7-C8-C9 89°; C2 on C4 equatorial; C7 on N6 equatorial | 0.061

### CP(C)[C@@]1(B(O)O)C[C@@H](F)C[C@@H](C=O)S1

- 1: C1-P2-C4-B5 175°; P2-C4-B5-O6 41°; C4-B5-O6-H22 -7°; C4-B5-O7-H23 -180°; C11-C12-C13-O14 -4°; P2 on C4 equatorial; B5 on C4 axial; F10 on C9 equatorial; C13 on C12 equatorial | 0.000
- 2: C1-P2-C4-B5 63°; P2-C4-B5-O6 99°; C4-B5-O6-H22 -176°; C4-B5-O7-H23 179°; C11-C12-C13-O14 -115°; P2 on C4 equatorial; B5 on C4 axial; F10 on C9 equatorial; C13 on C12 equatorial | 0.228
- 3: C1-P2-C4-B5 -70°; P2-C4-B5-O6 84°; C4-B5-O6-H22 -179°; C4-B5-O7-H23 179°; C11-C12-C13-O14 -26°; P2 on C4 axial; B5 on C4 equatorial; F10 on C9 axial; C13 on C12 axial | 0.230
- 4: C1-P2-C4-B5 -84°; P2-C4-B5-O6 -101°; C4-B5-O6-H22 175°; C4-B5-O7-H23 -179°; C11-C12-C13-O14 -3°; P2 on C4 equatorial; B5 on C4 axial; F10 on C9 equatorial; C13 on C12 equatorial | 0.244
- 5: C1-P2-C4-B5 60°; P2-C4-B5-O6 72°; C4-B5-O6-H22 -6°; C4-B5-O7-H23 1°; C11-C12-C13-O14 152° | 0.294

### CP(C)[C@@]1(B(O)O)C[C@@H](F)C[C@H](C=O)S1

- 1: C1-P2-C4-B5 175°; P2-C4-B5-O6 89°; C4-B5-O6-H22 -179°; C4-B5-O7-H23 -6°; C11-C12-C13-O14 -5°; P2 on C4 equatorial; B5 on C4 axial; F10 on C9 equatorial; C13 on C12 axial | 0.000
- 2: C1-P2-C4-B5 39°; P2-C4-B5-O6 79°; C4-B5-O6-H22 -180°; C4-B5-O7-H23 -16°; C11-C12-C13-O14 -141°; P2 on C4 equatorial; B5 on C4 axial; F10 on C9 equatorial; C13 on C12 axial; hydrogen bond O7-H···O14 2.09 Å | 0.083
- 3: C1-P2-C4-B5 63°; P2-C4-B5-O6 -79°; C4-B5-O6-H22 -178°; C4-B5-O7-H23 179°; C11-C12-C13-O14 -15°; P2 on C4 equatorial; B5 on C4 axial; F10 on C9 equatorial; C13 on C12 axial | 0.170
- 4: C1-P2-C4-B5 169°; P2-C4-B5-O6 42°; C4-B5-O6-H22 -6°; C4-B5-O7-H23 -180°; C11-C12-C13-O14 119° | 0.361